**Calculated reaction enthalpies from bond strengths (isolated molecules, 298.15 K, bond dissociation enthalpies in kJ/mol, ±1.9 kJ/mol)**

CCCC=CCN + ClCl → NCC=CCCCl + CCl: ΔH -88.4 kJ/mol
  broken: C-C in CCCC=CCN 375.2, Cl-Cl in ClCl 242.0
  formed: C-Cl in NCC=CCCCl 355.9, C-Cl in CCl 349.7

CCCC=CF + OO → OC=CF + CCCO: ΔH -211.9 kJ/mol
  broken: C-C in CCCC=CF 436.7, O-O in OO 209.5
  formed: C-O in OC=CF 464.7, C-O in CCCO 393.4

CCCC=CN + Cl → CCCC=CCl + N: ΔH 6.9 kJ/mol
  broken: C-N in CCCC=CN 424.8, Cl-H in Cl 431.1
  formed: C-Cl in CCCC=CCl 400.4, N-H in N 448.6